# Reaction enthalpies from bond strengths (computed, gas phase, 298.15 K, bond dissociation enthalpies in kJ/mol, ±2 kJ/mol)

CCc1nccnn1 + hydrogen bromide, Br → bromomethane, CBr + Cc1nccnn1
Broken: C-C in CCc1nccnn1 337.3, Br-H in hydrogen bromide, Br 364.7
Formed: C-Br in bromomethane, CBr 293.5, C-H in Cc1nccnn1 388.4
ΔH = 702.0 - 681.9 = 20.1 kJ/mol